A distorted molecule, computed positions (Å) and forces (eV/Å, ±0.009). Atoms in the order of the SMILES, hydrogens last

C=CNC(=O)NC(C)C

Energy above the relaxed shape: 9.302 eV

atom	x (Å)	y (Å)	z (Å)	Fx (eV/Å)	Fy (eV/Å)	Fz (eV/Å)
C1	3.325	-1.547	-2.462	-8.587	17.059	14.010
C2	2.033	-1.256	-1.842	4.549	-13.231	-7.549
N3	1.515	-0.434	-1.091	-3.767	6.497	6.602
C4	0.298	-0.718	-0.219	2.368	6.695	0.690
O5	-0.292	-1.690	-0.111	-1.423	-4.670	-0.633
N6	-0.190	0.512	0.639	10.517	-5.047	-6.179
C7	-1.366	0.236	1.089	-0.949	6.681	5.080
C8	-1.247	1.446	2.395	-0.108	-8.117	2.169
C9	-2.431	0.492	0.236	-3.185	2.956	-2.779
H10	3.707	-2.064	-3.030	5.978	-9.856	-10.268
H11	3.952	-0.328	-2.239	-1.113	-3.719	-0.930
H12	1.334	-2.404	-1.928	1.541	3.670	0.278
H13	2.082	0.394	-0.793	-0.844	-0.954	-0.339
H14	0.266	1.228	0.138	-0.983	1.988	0.127
H15	-1.368	-0.624	1.561	-0.277	-4.245	2.068
H16	-0.533	1.105	3.231	-0.980	0.797	-1.786
H17	-1.100	2.202	1.836	1.475	5.736	-3.058
H18	-2.223	1.314	2.642	-2.822	0.646	1.762
H19	-3.304	0.511	0.806	-1.974	-0.689	0.485
H20	-2.524	1.485	-0.318	1.003	-0.633	1.130
H21	-2.446	-0.149	-0.593	-0.419	-1.562	-0.877